Enthalpies of isomers (computed, gas phase, 298.15 K)

C10H8OS (±2 kJ/mol)

isomer: relative enthalpy (kJ/mol)
- Sc1ccc(-c2ccco2)cc1: 0
- 2-phenoxythiophene (c1ccc(Oc2cccs2)cc1): 25
- C=Cc1ccc(-c2cccs2)o1: 57

C9H9NO4 (±3 kJ/mol)

- NC(=O)c1cccc(CO)c1C(=O)O: 0
- NC(=O)COc1cccc(C(=O)O)c1: 12
- COC(=O)c1cnccc1OC(C)=O: 72
- CC(=O)OC[C@@](O)(C#N)c1ccco1: 181
- O=C(Cc1ccccc1)[C@@H](O)[N+](=O)[O-]: 361
- O=C(C[N+](=O)[O-])c1cccc(CO)c1: 383

C7H13BO3 (±0.9 kJ/mol)

- OB(O)/C=C(\O)CC1CCC1: 0
- OB(O)/C=C(/O)CC1CCC1: 22

C11H13NO3 (±1 kJ/mol)

- CCC/C(O)=C/c1ccc([N+](=O)[O-])cc1: 0
- CCC/C(O)=C\c1ccc([N+](=O)[O-])cc1: 6

C13H11N3O2 (±1.2 kJ/mol)

- O=C(Nc1cc(/C=N/O)ccn1)c1ccccc1: 0
- O=C(Nc1cc(/C=N\O)ccn1)c1ccccc1: 10

C3H5NO2S (±0.7 kJ/mol)

- O=C(O)/C=N/CS: 0
- O=C(O)/C=N\CS: 16

C16H20N4O (±1.3 kJ/mol)

- N#C[C@@H]1CCO[C@H]2CCCCN[C@@]12/C=N/c1ccncc1: 0
- N#C[C@@H]1CCO[C@@H]2CCCCN[C@]12/C=N/c1ccncc1: 10
- N#C[C@@H]1CCO[C@@H]2CCCCN[C@@]12/C=N/c1ccncc1: 16
- N#C[C@@H]1CCO[C@@H]2CCCCN[C@]12/C=N\c1ccncc1: 29

C16H27NOS (±1.2 kJ/mol)

- OCN1CC[C@@]2(CS[C@@H]3CC[C@H]4CCC[C@H]43)CC[C@@H]12: 0
- OCN1CC[C@@]2(CS[C@@H]3CC[C@H]4CCC[C@@H]43)CC[C@@H]12: 35
- OCN1CC[C@@]2(CS[C@@H]3CC[C@H]4CCC[C@H]43)CC[C@H]12: 117